Isomers (computed, isolated molecules, 298.15 K):

C8H15ClSi (±1.9 kJ/mol)

isomer	enthalpy above the lowest of these (kJ/mol)
CC#CC[C@@H](Cl)[Si](C)(C)C	50.0
C[Si](C)(C)[C@@H]1C[C@H]1/C=C\Cl	31.1
C[Si](C)(C)/C=C/C=C/CCl	0.0

C9H10N2O3Si (±1 kJ/mol)

isomer	enthalpy above the lowest of these (kJ/mol)
O=C1N[C@@H](c2ccc([N+](=O)[O-])cc2)[C@H]1[SiH3]	1.2
O=C1N[C@@H](c2ccc([N+](=O)[O-])cc2)[C@@H]1[SiH3]	0.0

C16H12F2N4O2 (±1.4 kJ/mol)

isomer	enthalpy above the lowest of these (kJ/mol)
COC(=O)c1[nH]cc(/C=N\c2ccc3cncnc3c2)c1C(F)F	12.8
COC(=O)c1[nH]cc(/C=N/c2ccc3cncnc3c2)c1C(F)F	0.0

C18H20FN3OS (±1.4 kJ/mol)

isomer	enthalpy above the lowest of these (kJ/mol)
Fc1c(/C=N\c2ccnnc2)cccc1CCC[C@@H]1COCSC1	5.5
Fc1c(/C=N/c2ccnnc2)cccc1CCC[C@@H]1COCSC1	0.0

C8H10O2 (±0.8 kJ/mol)

isomer	enthalpy above the lowest of these (kJ/mol)
C#CC/C=C\[C@@H](O)[C@H]1CO1	11.4
C#CC/C=C\[C@@H](O)[C@@H]1CO1	9.0
C#CC/C=C/[C@@H](O)[C@H]1CO1	2.7
C#CC/C=C/[C@@H](O)[C@@H]1CO1	0.0

C13H18ClN5O2S2 (±4 kJ/mol)

isomer	enthalpy above the lowest of these (kJ/mol)
CCOCC(C)(C)[C@@H]1c2nnsc2[C@](Cl)(C(=O)NC#N)S[C@H]1N	121.9
CN[C@@H](CO)Nc1nc(Cl)c([C@@H](CCO)Sc2cncnc2)s1	62.2
CO[C@@H](C)N1CS[C@@H](Oc2cc(N)c3nsnc3n2)C[C@]1(C)Cl	0.0